## Effects of one substituent (computed, isolated molecules, 298.15 K, ±3 kJ/mol)

### Bond dissociation enthalpy

substituent: molecule | product | bond dissociation enthalpy (kJ/mol)
- methoxy: CCc1ccccc1OC | CCc1cc[c]cc1OC + [H] | 471
- vinyl: C=Cc1ccccc1CC | C=Cc1c[c]ccc1CC + [H] | 471
- cyclopropyl: CCc1ccccc1C1CC1 | CCc1cc[c]cc1C1CC1 + [H] | 471
- aminomethyl: CCc1ccccc1CN | CCc1cc[c]cc1CN + [H] | 471
- acetamido: CCc1ccccc1NC(C)=O | CCc1cc[c]cc1NC(C)=O + [H] | 472
- methylthio: CCc1ccccc1SC | CCc1cc[c]cc1SC + [H] | 472
- hydroxy: CCc1ccccc1O | CCc1cc[c]cc1O + [H] | 472
- H: CCc1ccccc1 | CCc1cc[c]cc1 + [H] | 472
- hydroxymethyl: CCc1ccccc1CO | CCc1cc[c]cc1CO + [H] | 472
- carbamoyl: CCc1ccccc1C(N)=O | CCc1cc[c]cc1C(N)=O + [H] | 473
- acetyl: CCc1ccccc1C(C)=O | CCc1cc[c]cc1C(C)=O + [H] | 473
- ethynyl: C#Cc1ccccc1CC | C#Cc1c[c]ccc1CC + [H] | 473
- chloro: CCc1ccccc1Cl | CCc1cc[c]cc1Cl + [H] | 473
- fluoro: CCc1ccccc1F | CCc1cc[c]cc1F + [H] | 473
- methoxycarbonyl: CCc1ccccc1C(=O)OC | CCc1cc[c]cc1C(=O)OC + [H] | 473
- carboxy: CCc1ccccc1C(=O)O | CCc1cc[c]cc1C(=O)O + [H] | 474
- formyl: CCc1ccccc1C=O | CCc1cc[c]cc1C=O + [H] | 474
- methylsulfonyl: CCc1ccccc1S(C)(=O)=O | CCc1cc[c]cc1S(C)(=O)=O + [H] | 475
- cyano: CCc1ccccc1C#N | CCc1cc[c]cc1C#N + [H] | 475
- nitro: CCc1ccccc1[N+](=O)[O-] | CCc1cc[c]cc1[N+](=O)[O-] + [H] | 476

### Oxime formation with NO

substituent: molecule | product | reaction enthalpy (kJ/mol)
- bromo: CC(=O)Nc1cccc(C(=O)CBr)c1 | CC(=O)Nc1cccc(C(CBr)=NO)c1 + O | -45
- trifluoromethyl: CC(=O)Nc1cccc(C(=O)CC(F)(F)F)c1 | CC(=O)Nc1cccc(C(CC(F)(F)F)=NO)c1 + O | -45
- chloro: CC(=O)Nc1cccc(C(=O)CCl)c1 | CC(=O)Nc1cccc(C(CCl)=NO)c1 + O | -45
- nitro: CC(=O)Nc1cccc(C(=O)C[N+](=O)[O-])c1 | CC(=O)Nc1cccc(C(C[N+](=O)[O-])=NO)c1 + O | -44
- tert-butyl: CC(=O)Nc1cccc(C(=O)CC(C)(C)C)c1 | CC(=O)Nc1cccc(C(CC(C)(C)C)=NO)c1 + O | -44
- mercapto: CC(=O)Nc1cccc(C(=O)CS)c1 | CC(=O)Nc1cccc(C(CS)=NO)c1 + O | -44
- cyano: CC(=O)Nc1cccc(C(=O)CC#N)c1 | CC(=O)Nc1cccc(C(CC#N)=NO)c1 + O | -43
- dimethylamino: CC(=O)Nc1cccc(C(=O)CN(C)C)c1 | CC(=O)Nc1cccc(C(CN(C)C)=NO)c1 + O | -43
- fluoro: CC(=O)Nc1cccc(C(=O)CF)c1 | CC(=O)Nc1cccc(C(CF)=NO)c1 + O | -43
- isopropyl: CC(=O)Nc1cccc(C(=O)CC(C)C)c1 | CC(=O)Nc1cccc(C(CC(C)C)=NO)c1 + O | -42
- ethynyl: C#CCC(=O)c1cccc(NC(C)=O)c1 | C#CCC(=NO)c1cccc(NC(C)=O)c1 + O | -41
- methylthio: CSCC(=O)c1cccc(NC(C)=O)c1 | CSCC(=NO)c1cccc(NC(C)=O)c1 + O | -40
- ethyl: CCCC(=O)c1cccc(NC(C)=O)c1 | CCCC(=NO)c1cccc(NC(C)=O)c1 + O | -40
- methyl: CCC(=O)c1cccc(NC(C)=O)c1 | CCC(=NO)c1cccc(NC(C)=O)c1 + O | -38
- methoxy: COCC(=O)c1cccc(NC(C)=O)c1 | COCC(=NO)c1cccc(NC(C)=O)c1 + O | -38
- acetoxy: CC(=O)Nc1cccc(C(=O)COC(C)=O)c1 | CC(=O)Nc1cccc(C(COC(C)=O)=NO)c1 + O | -37
- aminomethyl: CC(=O)Nc1cccc(C(=O)CCN)c1 | CC(=O)Nc1cccc(C(CCN)=NO)c1 + O | -35
- cyclopropyl: CC(=O)Nc1cccc(C(=O)CC2CC2)c1 | CC(=O)Nc1cccc(C(CC2CC2)=NO)c1 + O | -35
- amino: CC(=O)Nc1cccc(C(=O)CN)c1 | CC(=O)Nc1cccc(C(CN)=NO)c1 + O | -34
- hydroxymethyl: CC(=O)Nc1cccc(C(=O)CCO)c1 | CC(=O)Nc1cccc(C(CCO)=NO)c1 + O | -29